Calculated bonds broken and formed (isolated molecules, 298.15 K, bond dissociation enthalpies in kJ/mol, from a machine-learned potential, ±1.9 kJ/mol):

C=CCC(N)C[SiH3] + hydrogen sulfide, S → [SiH3]CS + C=CCCN; broken C-C in C=CCC(N)C[SiH3] 333, S-H in hydrogen sulfide, S 380; formed C-S in [SiH3]CS 301, C-H in C=CCCN 383; ΔH 713 - 684 = 29 kJ/mol

CC(C)C1CCN(CO)C(=O)C1 + chlorine, ClCl → CC(C)Cl + O=C1CC(Cl)CCN1CO; broken C-C in CC(C)C1CCN(CO)C(=O)C1 361, Cl-Cl in chlorine, ClCl 242; formed C-Cl in CC(C)Cl 357, C-Cl in O=C1CC(Cl)CCN1CO 354; ΔH 603 - 711 = -108 kJ/mol

NC1(Br)CCCN1 + hydrogen chloride, Cl → NC1(Br)CCC(Cl)N1 + hydrogen, [H][H]; broken C-H in NC1(Br)CCCN1 387, Cl-H in hydrogen chloride, Cl 431; formed C-Cl in NC1(Br)CCC(Cl)N1 340, H-H in hydrogen, [H][H] 435; ΔH 818 - 775 = 43 kJ/mol